## Conformers of O=C(CCCl)O/N=C\CO (computed, gas phase, atoms numbered as in the SMILES, hydrogens last, ±0.1 kcal/mol)

conformer	shape	energy above the lowest (kcal/mol)
1	O1-C2-C3-C4 41°; C2-C3-C4-Cl5 66°; O1-C2-O6-N7 11°; C2-O6-N7-C8 -77°; N7-C8-C9-O10 108°; hydrogen bond O10-H···O1 2.07 Å	0.00
2	O1-C2-C3-C4 -10°; C2-C3-C4-Cl5 -75°; O1-C2-O6-N7 -177°; C2-O6-N7-C8 178°; N7-C8-C9-O10 61°	1.33
3	O1-C2-C3-C4 154°; C2-C3-C4-Cl5 -61°; O1-C2-O6-N7 4°; C2-O6-N7-C8 -169°; N7-C8-C9-O10 69°	1.64
4	O1-C2-C3-C4 -1°; C2-C3-C4-Cl5 180°; O1-C2-O6-N7 -178°; C2-O6-N7-C8 -178°; N7-C8-C9-O10 -104°	2.06